## Electron affinities of radicals, calculated (gas phase, 298.15 K, ±0.4 kcal/mol)

| radical | anion | electron affinity (kcal/mol) |
| --- | --- | --- |
| COC=CC[NH] | COC=CC[NH-] | 19.7 |